Calculated forces (±0.014 nN), one bond to hydrogen stretched or pressed. Atoms in the order of the SMILES, hydrogens last

molecule,bond,relaxed length (pm),length (pm),"force on H, away from its neighbour (nN)",energy above the relaxed shape (zJ)
CN(CC1CCC1)C(=O)CCF,C7–H24,109.1,100.3,5.938,24
C[S@](=O)C(O)(O)Cc1ccc([N+](=O)[O-])cc1,C15–H26,107.8,129.4,-6.914,91